Relaxed molecules, computed positions (Å). Atoms in the order of the SMILES, hydrogens last

## O=C(/C=C\C1CCC1)Cc1ccco1

atom x y z
O1 0.650 -1.297 1.349
C2 -0.071 -1.281 0.370
C3 0.079 -0.316 -0.739
C4 0.878 0.763 -0.702
C5 1.749 1.197 0.420
C6 2.364 2.614 0.389
C7 3.651 2.019 0.998
C8 3.197 0.637 0.483
C9 -1.178 -2.319 0.214
C10 -2.476 -1.740 -0.205
C11 -3.283 -1.923 -1.281
C12 -4.397 -1.037 -1.110
C13 -4.176 -0.384 0.055
O14 -3.010 -0.797 0.623
H15 -0.515 -0.504 -1.624
H16 0.909 1.384 -1.594
H17 1.269 1.003 1.378
H18 2.530 2.940 -0.639
H19 1.850 3.403 0.935
H20 3.624 2.056 2.086
H21 4.606 2.405 0.652
H22 3.350 -0.238 1.108
H23 3.582 0.442 -0.520
H24 -1.259 -2.851 1.161
H25 -0.863 -3.031 -0.552
H26 -3.106 -2.606 -2.093
H27 -5.241 -0.908 -1.762
H28 -4.719 0.368 0.595

## O=C(O)[C@H]1NC(=O)[C@@H]1F

atom x y z
O1 0.947 1.814 -0.939
C2 1.185 0.819 -0.311
O3 2.380 0.206 -0.290
C4 0.191 0.078 0.542
N5 -1.130 0.677 0.589
C6 -1.800 -0.382 0.029
O7 -2.948 -0.591 -0.233
C8 -0.469 -1.157 -0.133
F9 -0.364 -2.322 0.560
H10 2.966 0.710 -0.869
H11 0.624 -0.166 1.510
H12 -1.404 1.636 0.717
H13 -0.175 -1.321 -1.168

## Cc1ccc(CC(=O)/C=C(\O)P(C)C)cc1

atom x y z
C1 2.996 -1.569 -3.132
C2 2.505 -1.338 -1.731
C3 1.722 -2.296 -1.082
C4 1.288 -2.100 0.222
C5 1.623 -0.938 0.918
C6 1.106 -0.721 2.316
C7 -0.386 -0.454 2.320
O8 -1.142 -1.188 2.970
C9 -0.876 0.659 1.541
C10 -2.206 0.953 1.506
O11 -3.108 0.234 2.174
P12 -2.940 2.399 0.665
C13 -4.206 1.507 -0.323
C14 -1.672 2.715 -0.621
C15 2.402 0.018 0.273
C16 2.836 -0.180 -1.035
H17 3.248 -0.630 -3.620
H18 3.891 -2.193 -3.130
H19 2.244 -2.076 -3.734
H20 1.452 -3.204 -1.604
H21 0.678 -2.854 0.705
H22 1.608 0.140 2.765
H23 1.281 -1.590 2.946
H24 -0.176 1.248 0.971
H25 -2.596 -0.477 2.641
H26 -3.763 0.749 -0.966
H27 -4.742 2.232 -0.934
H28 -4.913 1.037 0.356
H29 -1.370 1.807 -1.142
H30 -2.098 3.416 -1.337
H31 -0.799 3.190 -0.178
H32 2.673 0.926 0.796
H33 3.439 0.578 -1.517

## O=CC(O)(O)CCC(=O)O

atom x y z
O1 -0.184 -3.313 -1.128
C2 0.088 -2.601 -0.195
C3 0.283 -1.095 -0.356
O4 -0.092 -0.711 -1.642
O5 1.650 -0.942 -0.108
C6 -0.603 -0.336 0.639
C7 -0.895 1.110 0.262
C8 0.276 2.042 0.350
O9 1.436 1.731 0.496
O10 -0.102 3.323 0.240
H11 0.251 -3.000 0.818
H12 0.032 -1.482 -2.210
H13 1.810 -0.010 0.103
H14 -1.564 -0.851 0.688
H15 -0.146 -0.398 1.627
H16 -1.679 1.516 0.900
H17 -1.267 1.163 -0.761
H18 0.705 3.853 0.274

## CN(C)CSSC[SiH3]

atom x y z
C1 1.620 1.061 2.761
N2 0.923 1.433 1.543
C3 1.812 1.415 0.397
C4 -0.282 0.697 1.343
S5 -0.125 -1.138 1.065
S6 -0.022 -1.284 -0.965
C7 -1.750 -1.447 -1.466
Si8 -1.847 -1.684 -3.329
H9 2.013 0.036 2.720
H10 0.941 1.140 3.610
H11 2.452 1.743 2.918
H12 2.251 0.423 0.223
H13 2.619 2.127 0.564
H14 1.263 1.705 -0.497
H15 -0.819 1.080 0.477
H16 -0.909 0.781 2.230
H17 -2.305 -0.553 -1.182
H18 -2.192 -2.307 -0.963
H19 -3.269 -1.749 -3.721
H20 -1.203 -0.548 -4.014
H21 -1.170 -2.934 -3.716

## N#Cc1ccc(C2C=CC=CC=C2)cc1

atom x y z
N1 -2.037 -3.666 -3.924
C2 -1.596 -2.822 -3.265
C3 -1.054 -1.777 -2.445
C4 -0.715 -0.551 -3.013
C5 -0.197 0.455 -2.208
C6 -0.010 0.258 -0.840
C7 0.541 1.384 0.016
C8 -0.484 1.910 0.994
C9 -0.781 1.450 2.221
C10 -0.127 0.406 2.982
C11 1.131 -0.055 2.805
C12 2.088 0.395 1.817
C13 1.863 1.041 0.660
C14 -0.349 -0.978 -0.285
C15 -0.867 -1.990 -1.077
H16 -0.857 -0.391 -4.072
H17 0.064 1.407 -2.649
H18 0.746 2.203 -0.676
H19 -1.075 2.741 0.627
H20 -1.615 1.926 2.721
H21 -0.685 0.015 3.822
H22 1.496 -0.785 3.518
H23 3.124 0.185 2.053
H24 2.735 1.332 0.086
H25 -0.207 -1.147 0.773
H26 -1.132 -2.944 -0.645

## COC(=O)/N=C/C=C\OC(F)(F)F

atom x y z
C1 0.718 3.822 -2.338
O2 -0.200 3.080 -1.529
C3 0.267 1.905 -1.116
O4 1.363 1.476 -1.381
N5 -0.734 1.273 -0.326
C6 -0.383 0.122 0.116
C7 -1.303 -0.636 0.937
C8 -1.024 -1.841 1.438
O9 0.191 -2.436 1.188
C10 0.371 -3.659 1.742
F11 1.572 -4.075 1.413
F12 -0.529 -4.537 1.305
F13 0.272 -3.620 3.069
H14 1.629 4.026 -1.783
H15 0.966 3.262 -3.236
H16 0.205 4.742 -2.588
H17 0.596 -0.299 -0.113
H18 -2.266 -0.201 1.154
H19 -1.711 -2.406 2.049

## CC[C@@H]1CC[C@@H](CC(C)=O)C1=O

atom x y z
C1 1.600 -3.398 1.030
C2 1.213 -2.513 -0.145
C3 0.544 -1.221 0.293
C4 -0.815 -1.352 0.984
C5 -1.484 0.015 0.775
C6 -1.092 0.394 -0.654
C7 -1.066 1.866 -1.015
C8 0.005 2.649 -0.282
C9 0.128 4.105 -0.644
O10 0.739 2.126 0.528
C11 0.264 -0.274 -0.862
O12 0.976 -0.090 -1.819
H13 2.279 -2.870 1.701
H14 2.099 -4.305 0.693
H15 0.726 -3.696 1.609
H16 0.532 -3.054 -0.809
H17 2.092 -2.261 -0.737
H18 1.222 -0.663 0.951
H19 -0.738 -1.623 2.034
H20 -1.398 -2.131 0.481
H21 -1.071 0.737 1.477
H22 -2.564 -0.022 0.915
H23 -1.768 -0.119 -1.347
H24 -0.877 1.988 -2.085
H25 -2.032 2.339 -0.818
H26 -0.850 4.583 -0.685
H27 0.770 4.612 0.069
H28 0.569 4.178 -1.640